# Computed conformers (isolated molecules, atoms numbered as in the SMILES, hydrogens last, ±0.004 eV)

## CNc1c(C)cccc1C(F)F

| conformer | shape | ΔE (eV) |
| --- | --- | --- |
| 1 | C1-N2-C3-C4 101°; C8-C9-C10-F11 -86° | 0.000 |
| 2 | C1-N2-C3-C4 74°; C8-C9-C10-F11 -5° | 0.021 |
| 3 | C1-N2-C3-C4 -143°; C8-C9-C10-F11 109° | 0.085 |

## CNc1c(C)cccc1CCNC(=O)C/C=N\O

| conformer | shape | ΔE (eV) |
| --- | --- | --- |
| 1 | C1-N2-C3-C4 95°; C8-C9-C10-C11 81°; C9-C10-C11-N12 60°; C10-C11-N12-C13 -154°; C11-N12-C13-O14 -11° | 0.000 |
| 2 | C1-N2-C3-C4 97°; C8-C9-C10-C11 90°; C9-C10-C11-N12 66°; C10-C11-N12-C13 -172°; C11-N12-C13-O14 -4° | 0.084 |
| 3 | C1-N2-C3-C4 -51°; C8-C9-C10-C11 79°; C9-C10-C11-N12 55°; C10-C11-N12-C13 71°; C11-N12-C13-O14 -11°; hydrogen bond N12-H···O18 2.04 Å | 0.105 |
| 4 | C1-N2-C3-C4 98°; C8-C9-C10-C11 101°; C9-C10-C11-N12 -54°; C10-C11-N12-C13 -71°; C11-N12-C13-O14 -10° | 0.145 |
| 5 | C1-N2-C3-C4 95°; C8-C9-C10-C11 93°; C9-C10-C11-N12 -179°; C10-C11-N12-C13 78°; C11-N12-C13-O14 4° | 0.188 |

## CNc1c(C)cccc1N

| conformer | shape | ΔE (eV) |
| --- | --- | --- |
| 1 | C1-N2-C3-C4 100°; C8-C9-N10-H21 27° | 0.000 |
| 2 | C1-N2-C3-C4 -91°; C8-C9-N10-H21 35° | 0.086 |
| 3 | C1-N2-C3-C4 78°; C8-C9-N10-H21 -11° | 0.118 |
| 4 | C1-N2-C3-C4 91°; C8-C9-N10-H21 156° | 0.184 |

## CNc1c(C)nnc(C#N)c1/C=C(\O)c1nccn1/C=C\CCO

| conformer | shape | ΔE (eV) |
| --- | --- | --- |
| 1 | C1-N2-C3-C4 -54°; C8-C11-C12-C13 131°; C12-C13-O14-H33 176°; C12-C13-C15-N16 -166°; C18-N19-C20-C21 54°; hydrogen bond O14-H···N16 2.02 Å | 0.000 |
| 2 | C1-N2-C3-C4 117°; C8-C11-C12-C13 141°; C12-C13-O14-H33 21°; C12-C13-C15-N16 -47°; C18-N19-C20-C21 61°; hydrogen bond O24-H···N10 2.22 Å | 0.024 |
| 3 | C1-N2-C3-C4 113°; C8-C11-C12-C13 148°; C12-C13-O14-H33 21°; C12-C13-C15-N16 -19°; C18-N19-C20-C21 58° | 0.103 |
| 4 | C1-N2-C3-C4 -115°; C8-C11-C12-C13 -148°; C12-C13-O14-H33 -20°; C12-C13-C15-N16 25°; C18-N19-C20-C21 -53° | 0.109 |
| 5 | C1-N2-C3-C4 172°; C8-C11-C12-C13 64°; C12-C13-O14-H33 -7°; C12-C13-C15-N16 -36°; C18-N19-C20-C21 -48° | 0.191 |

## CNc1c(C=O)cnnc1OC

| conformer | shape | ΔE (eV) |
| --- | --- | --- |
| 1 | C1-N2-C3-C4 -179°; C3-C4-C5-O6 0°; N9-C10-O11-C12 0°; hydrogen bond N2-H···O6 1.87 Å | 0.000 |
| 2 | C1-N2-C3-C4 14°; C3-C4-C5-O6 -171°; N9-C10-O11-C12 0° | 0.218 |

## CNc1c(CCCc2ccccc2)cnnc1OB(O)O

| conformer | shape | ΔE (eV) |
| --- | --- | --- |
| 1 | C1-N2-C3-C4 153°; C3-C4-C5-C6 75°; C4-C5-C6-C7 -158°; C5-C6-C7-C8 67°; C6-C7-C8-C9 71°; hydrogen bond O21-H···N16 1.84 Å | 0.000 |
| 2 | C1-N2-C3-C4 148°; C3-C4-C5-C6 78°; C4-C5-C6-C7 -179°; C5-C6-C7-C8 -61°; C6-C7-C8-C9 106°; hydrogen bond O21-H···N16 1.84 Å | 0.098 |
| 3 | C1-N2-C3-C4 -152°; C3-C4-C5-C6 76°; C4-C5-C6-C7 65°; C5-C6-C7-C8 -180°; C6-C7-C8-C9 84°; hydrogen bond O20-H···N16 1.85 Å | 0.111 |